# Dissociation curves (computed, isolated molecules, molecules kept rigid in the shapes that they have in contact, zero with the same shapes far apart, from a machine-learned potential, ±0.1 kcal/mol)

## OC[C@@H](F)Cl and formamide, NC=O, O···H

| distance (Å) | energy (kcal/mol) |
| --- | --- |
| 1.55 | -3.1 |
| 1.75 | -8.2 |
| 1.95 | -9.3 |
| 2.15 | -8.7 |
| 2.35 | -7.6 |
| 2.65 | -5.8 |
| 2.95 | -4.3 |
| 3.45 | -2.6 |
| 3.95 | -1.7 |
| 4.95 | -0.7 |
| 5.95 | -0.4 |
| 7.95 | -0.1 |

## C=C=CC(N)=O and aniline, Nc1ccccc1, O···H

| distance (Å) | energy (kcal/mol) |
| --- | --- |
| 1.65 | -4.4 |
| 1.85 | -8.0 |
| 2.05 | -8.9 |
| 2.25 | -8.4 |
| 2.45 | -7.4 |
| 2.75 | -5.9 |
| 3.05 | -4.5 |
| 3.55 | -2.8 |
| 4.05 | -1.8 |
| 5.05 | -0.8 |
| 6.05 | -0.5 |
| 8.05 | -0.2 |

## hydrogen cyanide, C#N and hydroxylamine, NO, H···O

| distance (Å) | energy (kcal/mol) |
| --- | --- |
| 1.63 | -1.6 |
| 1.83 | -4.3 |
| 2.03 | -4.9 |
| 2.23 | -4.6 |
| 2.43 | -4.0 |
| 2.73 | -3.0 |
| 3.03 | -2.3 |
| 3.53 | -1.4 |
| 4.03 | -0.9 |
| 5.03 | -0.5 |
| 6.03 | -0.3 |
| 8.03 | -0.1 |

## CSCCl and acetamide, CC(N)=O, Cl···H

| distance (Å) | energy (kcal/mol) |
| --- | --- |
| 2.15 | -3.0 |
| 2.35 | -6.3 |
| 2.55 | -7.0 |
| 2.75 | -6.6 |
| 2.95 | -5.8 |
| 3.25 | -4.5 |
| 3.55 | -3.3 |
| 4.05 | -2.0 |
| 4.55 | -1.2 |
| 5.55 | -0.5 |
| 6.55 | -0.2 |
| 8.55 | -0.1 |